# Bond dissociation enthalpy by substituent (calculated, isolated molecules, 298.15 K, ±0.5 kcal/mol)

| substituent | molecule | product | bond dissociation enthalpy (kcal/mol) |
| --- | --- | --- | --- |
| hydroxy | CC(C)(C#N)CO | [CH3] + C[C](C#N)CO | 82.4 |
| mercapto | CC(C)(C#N)CS | [CH3] + C[C](C#N)CS | 80.1 |
| methoxy | COCC(C)(C)C#N | COC[C](C)C#N + [CH3] | 81.4 |
| H | CC(C)(C)C#N | [CH3] + C[C](C)C#N | 80.1 |
| dimethylamino | CN(C)CC(C)(C)C#N | C[C](C#N)CN(C)C + [CH3] | 78.7 |
| amino | CC(C)(C#N)CN | [CH3] + C[C](C#N)CN | 80.9 |
| tert-butyl | CC(C)(C)CC(C)(C)C#N | C[C](C#N)CC(C)(C)C + [CH3] | 75.6 |
| phenyl | CC(C)(C#N)Cc1ccccc1 | [CH3] + C[C](C#N)Cc1ccccc1 | 80.5 |
| benzyl | CC(C)(C#N)CCc1ccccc1 | [CH3] + C[C](C#N)CCc1ccccc1 | 79.1 |
| carboxy | CC(C)(C#N)CC(=O)O | [CH3] + C[C](C#N)CC(=O)O | 80.2 |
| formyl | CC(C)(C#N)CC=O | [CH3] + C[C](C#N)CC=O | 79.8 |
| chloro | CC(C)(C#N)CCl | [CH3] + C[C](C#N)CCl | 80.8 |
| cyano | CC(C)(C#N)CC#N | [CH3] + C[C](C#N)CC#N | 82.4 |
| vinyl | C=CCC(C)(C)C#N | C=CC[C](C)C#N + [CH3] | 80.8 |
| ethynyl | C#CCC(C)(C)C#N | C#CC[C](C)C#N + [CH3] | 81.9 |
| nitro | CC(C)(C#N)C[N+](=O)[O-] | [CH3] + C[C](C#N)C[N+](=O)[O-] | 81.1 |
| bromo | CC(C)(C#N)CBr | [CH3] + C[C](C#N)CBr | 79.4 |
| acetamido | CC(=O)NCC(C)(C)C#N | C[C](C#N)CNC(C)=O + [CH3] | 82.2 |
| cyclopropyl | CC(C)(C#N)CC1CC1 | [CH3] + C[C](C#N)CC1CC1 | 80.5 |
| methylthio | CSCC(C)(C)C#N | CSC[C](C)C#N + [CH3] | 78.0 |
| methyl | CCC(C)(C)C#N | CC[C](C)C#N + [CH3] | 79.8 |
| hydroxymethyl | CC(C)(C#N)CCO | [CH3] + C[C](C#N)CCO | 79.4 |
| aminomethyl | CC(C)(C#N)CCN | [CH3] + C[C](C#N)CCN | 78.9 |
| acetyl | CC(=O)CC(C)(C)C#N | C[C](C#N)CC(C)=O + [CH3] | 79.0 |
| methylsulfonyl | CC(C)(C#N)CS(C)(=O)=O | [CH3] + C[C](C#N)CS(C)(=O)=O | 77.2 |
| methoxycarbonyl | COC(=O)CC(C)(C)C#N | COC(=O)C[C](C)C#N + [CH3] | 80.6 |
| trifluoromethyl | CC(C)(C#N)CC(F)(F)F | [CH3] + C[C](C#N)CC(F)(F)F | 79.0 |
| fluoro | CC(C)(C#N)CF | [CH3] + C[C](C#N)CF | 81.9 |
| carbamoyl | CC(C)(C#N)CC(N)=O | [CH3] + C[C](C#N)CC(N)=O | 80.5 |
| ethyl | CCCC(C)(C)C#N | CCC[C](C)C#N + [CH3] | 79.8 |
| acetoxy | CC(=O)OCC(C)(C)C#N | C[C](C#N)COC(C)=O + [CH3] | 81.8 |
| isopropyl | CC(C)CC(C)(C)C#N | C[C](C#N)CC(C)C + [CH3] | 78.2 |

| substituent | molecule | product | bond dissociation enthalpy (kcal/mol) |
| --- | --- | --- | --- |
| isopropyl | CC(=O)OCC(O)CC(C)C | CC(=O)OCC([O])CC(C)C + [H] | 107.5 |
| acetoxy | CC(=O)OCC(O)COC(C)=O | CC(=O)OCC([O])COC(C)=O + [H] | 107.3 |
| fluoro | CC(=O)OCC(O)CF | CC(=O)OCC([O])CF + [H] | 109.2 |
| dimethylamino | CC(=O)OCC(O)CN(C)C | CC(=O)OCC([O])CN(C)C + [H] | 105.7 |
| cyclopropyl | CC(=O)OCC(O)CC1CC1 | CC(=O)OCC([O])CC1CC1 + [H] | 107.3 |
| vinyl | C=CCC(O)COC(C)=O | C=CCC([O])COC(C)=O + [H] | 107.8 |
| hydroxy | CC(=O)OCC(O)CO | CC(=O)OCC([O])CO + [H] | 109.3 |
| H | CC(=O)OCC(C)O | CC(=O)OCC(C)[O] + [H] | 108.1 |
| bromo | CC(=O)OCC(O)CBr | CC(=O)OCC([O])CBr + [H] | 109.3 |
| tert-butyl | CC(=O)OCC(O)CC(C)(C)C | CC(=O)OCC([O])CC(C)(C)C + [H] | 106.9 |
| ethyl | CCCC(O)COC(C)=O | CCCC([O])COC(C)=O + [H] | 107.6 |
| trifluoromethyl | CC(=O)OCC(O)CC(F)(F)F | CC(=O)OCC([O])CC(F)(F)F + [H] | 108.9 |
| hydroxymethyl | CC(=O)OCC(O)CCO | CC(=O)OCC([O])CCO + [H] | 108.6 |
| carbamoyl | CC(=O)OCC(O)CC(N)=O | CC(=O)OCC([O])CC(N)=O + [H] | 109.9 |
| methyl | CCC(O)COC(C)=O | CCC([O])COC(C)=O + [H] | 107.6 |
| acetamido | CC(=O)NCC(O)COC(C)=O | CC(=O)NCC([O])COC(C)=O + [H] | 107.8 |
| chloro | CC(=O)OCC(O)CCl | CC(=O)OCC([O])CCl + [H] | 109.5 |
| mercapto | CC(=O)OCC(O)CS | CC(=O)OCC([O])CS + [H] | 109.0 |
| acetyl | CC(=O)CC(O)COC(C)=O | CC(=O)CC([O])COC(C)=O + [H] | 108.0 |
| carboxy | CC(=O)OCC(O)CC(=O)O | CC(=O)OCC([O])CC(=O)O + [H] | 109.0 |
| methylsulfonyl | CC(=O)OCC(O)CS(C)(=O)=O | CC(=O)OCC([O])CS(C)(=O)=O + [H] | 109.5 |
| formyl | CC(=O)OCC(O)CC=O | CC(=O)OCC([O])CC=O + [H] | 108.0 |
| aminomethyl | CC(=O)OCC(O)CCN | CC(=O)OCC([O])CCN + [H] | 107.9 |
| methoxy | COCC(O)COC(C)=O | COCC([O])COC(C)=O + [H] | 107.4 |
| ethynyl | C#CCC(O)COC(C)=O | C#CCC([O])COC(C)=O + [H] | 109.1 |
| benzyl | CC(=O)OCC(O)CCc1ccccc1 | CC(=O)OCC([O])CCc1ccccc1 + [H] | 107.9 |
| methoxycarbonyl | COC(=O)CC(O)COC(C)=O | COC(=O)CC([O])COC(C)=O + [H] | 108.3 |
| dimethoxyphosphoryl | COP(=O)(CC(O)COC(C)=O)OC | COP(=O)(CC([O])COC(C)=O)OC + [H] | 109.3 |
| cyano | CC(=O)OCC(O)CC#N | CC(=O)OCC([O])CC#N + [H] | 109.1 |
| methylthio | CSCC(O)COC(C)=O | CSCC([O])COC(C)=O + [H] | 107.2 |
| amino | CC(=O)OCC(O)CN | CC(=O)OCC([O])CN + [H] | 106.1 |
| nitro | CC(=O)OCC(O)C[N+](=O)[O-] | CC(=O)OCC([O])C[N+](=O)[O-] + [H] | 109.2 |
| phenyl | CC(=O)OCC(O)Cc1ccccc1 | CC(=O)OCC([O])Cc1ccccc1 + [H] | 107.6 |

| substituent | molecule | product | bond dissociation enthalpy (kcal/mol) |
| --- | --- | --- | --- |
| chloro | O=C(O)CS(=O)(=O)NCCl | [CH2]C(=O)O + O=[S](=O)NCCl | 69.5 |
| acetoxy | CC(=O)OCNS(=O)(=O)CC(=O)O | CC(=O)OCN[S](=O)=O + [CH2]C(=O)O | 69.2 |
| acetyl | CC(=O)CNS(=O)(=O)CC(=O)O | CC(=O)CN[S](=O)=O + [CH2]C(=O)O | 68.6 |
| dimethylamino | CN(C)CNS(=O)(=O)CC(=O)O | CN(C)CN[S](=O)=O + [CH2]C(=O)O | 67.8 |
| carboxy | O=C(O)CNS(=O)(=O)CC(=O)O | O=C(O)CN[S](=O)=O + [CH2]C(=O)O | 67.9 |
| phenyl | O=C(O)CS(=O)(=O)NCc1ccccc1 | [CH2]C(=O)O + O=[S](=O)NCc1ccccc1 | 69.1 |
| nitro | O=C(O)CS(=O)(=O)NC[N+](=O)[O-] | [CH2]C(=O)O + O=[N+]([O-])CN[S](=O)=O | 68.6 |
| vinyl | C=CCNS(=O)(=O)CC(=O)O | C=CCN[S](=O)=O + [CH2]C(=O)O | 68.1 |
| trifluoromethyl | O=C(O)CS(=O)(=O)NCC(F)(F)F | [CH2]C(=O)O + O=[S](=O)NCC(F)(F)F | 68.5 |
| methoxy | COCNS(=O)(=O)CC(=O)O | COCN[S](=O)=O + [CH2]C(=O)O | 69.1 |
| carbamoyl | NC(=O)CNS(=O)(=O)CC(=O)O | NC(=O)CN[S](=O)=O + [CH2]C(=O)O | 68.3 |
| bromo | O=C(O)CS(=O)(=O)NCBr | [CH2]C(=O)O + O=[S](=O)NCBr | 69.6 |
| H | CNS(=O)(=O)CC(=O)O | CN[S](=O)=O + [CH2]C(=O)O | 67.8 |
| mercapto | O=C(O)CS(=O)(=O)NCS | [CH2]C(=O)O + O=[S](=O)NCS | 67.7 |
| cyclopropyl | O=C(O)CS(=O)(=O)NCC1CC1 | [CH2]C(=O)O + O=[S](=O)NCC1CC1 | 68.1 |
| benzyl | O=C(O)CS(=O)(=O)NCCc1ccccc1 | [CH2]C(=O)O + O=[S](=O)NCCc1ccccc1 | 67.0 |
| formyl | O=CCNS(=O)(=O)CC(=O)O | O=CCN[S](=O)=O + [CH2]C(=O)O | 68.5 |
| tert-butyl | CC(C)(C)CNS(=O)(=O)CC(=O)O | CC(C)(C)CN[S](=O)=O + [CH2]C(=O)O | 68.1 |
| methoxycarbonyl | COC(=O)CNS(=O)(=O)CC(=O)O | COC(=O)CN[S](=O)=O + [CH2]C(=O)O | 68.6 |
| hydroxymethyl | O=C(O)CS(=O)(=O)NCCO | [CH2]C(=O)O + O=[S](=O)NCCO | 67.7 |
| hydroxy | O=C(O)CS(=O)(=O)NCO | [CH2]C(=O)O + O=[S](=O)NCO | 69.7 |
| acetamido | CC(=O)NCNS(=O)(=O)CC(=O)O | CC(=O)NCN[S](=O)=O + [CH2]C(=O)O | 69.2 |
| methylsulfonyl | CS(=O)(=O)CNS(=O)(=O)CC(=O)O | CS(=O)(=O)CN[S](=O)=O + [CH2]C(=O)O | 69.0 |
| amino | NCNS(=O)(=O)CC(=O)O | NCN[S](=O)=O + [CH2]C(=O)O | 66.3 |
| methylthio | CSCNS(=O)(=O)CC(=O)O | CSCN[S](=O)=O + [CH2]C(=O)O | 69.5 |
| fluoro | O=C(O)CS(=O)(=O)NCF | [CH2]C(=O)O + O=[S](=O)NCF | 69.7 |
| isopropyl | CC(C)CNS(=O)(=O)CC(=O)O | CC(C)CN[S](=O)=O + [CH2]C(=O)O | 67.5 |
| aminomethyl | NCCNS(=O)(=O)CC(=O)O | NCCN[S](=O)=O + [CH2]C(=O)O | 67.3 |
| cyano | N#CCNS(=O)(=O)CC(=O)O | N#CCN[S](=O)=O + [CH2]C(=O)O | 70.3 |
| ethyl | CCCNS(=O)(=O)CC(=O)O | CCCN[S](=O)=O + [CH2]C(=O)O | 68.0 |
| ethynyl | C#CCNS(=O)(=O)CC(=O)O | C#CCN[S](=O)=O + [CH2]C(=O)O | 68.7 |
| methyl | CCNS(=O)(=O)CC(=O)O | CCN[S](=O)=O + [CH2]C(=O)O | 67.6 |